# Electron affinities of radicals (computed, gas phase, 298.15 K, ±0.02 eV)

| radical | anion | electron affinity (eV) |
| --- | --- | --- |
| CC(=O)Oc1ccc(C[NH])nn1 | CC(=O)Oc1ccc(C[NH-])nn1 | 1.505 |
| [CH2]C(=O)Oc1ccc(C)nn1 | [CH2-]C(=O)Oc1ccc(C)nn1 | 2.449 |
| [CH2]C(=O)Oc1ccc(CN)nn1 | [CH2-]C(=O)Oc1ccc(CN)nn1 | 2.521 |
| [CH2]C(=O)Oc1ccc(C(N)=O)nn1 | [CH2-]C(=O)Oc1ccc(C(N)=O)nn1 | 2.731 |
| CC(=O)Oc1ccc(C([NH])=O)nn1 | CC(=O)Oc1ccc(C([NH-])=O)nn1 | 3.308 |